Bond dissociation enthalpies (computed, isolated molecules, 298.15 K, ±0.5 kcal/mol):

**CCC(=O)CSC**

bond: radicals formed; bond dissociation enthalpy (kcal/mol)
C-S: [CH2]C(=O)CC + C[S]; 67.9
C-S: CCC(=O)C[S] + [CH3]; 75.4
C-C: CC[C]=O + [CH2]SC; 76.6
C-C: [CH3] + [CH2]C(=O)CSC; 84.4
C-C: [CH2]C + CSC[C]=O; 84.7
C-H: CCC(=O)[CH]SC + [H]; 85.2
C-H: C[CH]C(=O)CSC + [H]; 91.0
C-H: [CH2]SCC(=O)CC + [H]; 94.5
C-H: [CH2]CC(=O)CSC + [H]; 101.7

**CN(C)C1(F)CCCC1**

C-N: [CH3] + C[N]C1(F)CCCC1; 80.0
C-N: C[N]C + F[C]1CCCC1; 85.6
C-H: [CH2]N(C)C1(F)CCCC1 + [H]; 94.2
C-H: CN(C)C1(F)C[CH]CC1 + [H]; 96.3
C-H: CN(C)C1(F)[CH]CCC1 + [H]; 98.0
C-F: CN(C)[C]1CCCC1 + [F]; 113.5

**CS(=O)C1CC1F**

C-S: [CH3] + O=[S]C1CC1F; 54.3
C-S: C[S]=O + FC1[CH]C1; 62.9
C-H: [CH2]S(=O)C1CC1F + [H]; 102.5
C-H: CS(=O)[C]1CC1F + [H]; 107.3
C-H: CS(=O)C1C[C]1F + [H]; 108.8
C-H: CS(=O)C1[CH]C1F + [H]; 109.7
C-F: CS(=O)C1[CH]C1 + [F]; 119.1

**N#CCc1cc[nH]n1**

C-H: N#C[CH]c1cc[nH]n1 + [H]; 84.0
C-C: [CH2]C#N + [c]1cc[nH]n1; 101.4
N-H: N#CCC1=N[N]C=C1 + [H]; 107.8
C-C: [C]#N + [CH2]c1cc[nH]n1; 110.0
C-H: N#CCc1c[c][nH]n1 + [H]; 119.9
C-H: N#CCc1[c]c[nH]n1 + [H]; 121.6

**CC#Cc1ccncn1**

C-H: [CH2]C#Cc1ccncn1 + [H]; 89.3
C-H: CC#Cc1c[c]ncn1 + [H]; 107.0
C-H: CC#Cc1ccn[c]n1 + [H]; 108.7
C-H: CC#Cc1[c]cncn1 + [H]; 114.7
C-C: [CH3] + [C]#Cc1ccncn1; 127.5
C-C: [C]#CC + [c]1ccncn1; 132.7

**CSC1(C)CCC1**

C-S: C[S] + C[C]1CCC1; 73.0
C-S: [CH3] + CC1([S])CCC1; 73.5
C-C: CS[C]1CCC1 + [CH3]; 84.2
C-H: [CH2]SC1(C)CCC1 + [H]; 93.4
C-H: CSC1(C)[CH]CC1 + [H]; 99.5
C-H: CSC1(C)C[CH]C1 + [H]; 100.0
C-H: [CH2]C1(SC)CCC1 + [H]; 100.4

**CN(C)C=CC=CN**

C-N: [CH3] + C[N]C=CC=CN; 58.1
N-H: CN(C)C=CC=C[NH] + [H]; 77.3
C-H: [CH2]N(C)C=CC=CN + [H]; 90.0
C-N: C[N]C + [CH]=CC=CN; 95.4
C-H: CN(C)C=[C]C=CN + [H]; 99.4
C-N: [CH]=CC=CN(C)C + [NH2]; 101.6
C-H: CN(C)[C]=CC=CN + [H]; 102.2
C-H: CN(C)C=C[C]=CN + [H]; 103.3
C-H: CN(C)C=CC=[C]N + [H]; 106.8
C-C: [CH]=CN(C)C + [CH]=CN; 118.1

**C#CCCCCC(=C)C**

C-C: C#CCC[CH2] + [CH2]C(=C)C; 76.4
C-C: C#C[CH2] + [CH2]CCC(=C)C; 78.8
C-H: C#CCCC[CH]C(=C)C + [H]; 86.9
C-H: C#CCCCCC([CH2])=C + [H]; 88.9
C-H: C#C[CH]CCCC(=C)C + [H]; 89.0
C-C: C#CC[CH2] + [CH2]CC(=C)C; 90.5
C-C: C#CCCC[CH2] + C=[C]C; 98.5
C-H: C#CCC[CH]CC(=C)C + [H]; 99.2
C-C: C#CCCCC[C]=C + [CH3]; 99.3
C-H: C#CC[CH]CCC(=C)C + [H]; 100.0
C-H: [CH]=C(C)CCCCC#C + [H]; 112.0
C-C: [C]#C + [CH2]CCCC(=C)C; 125.5
C-H: [C]#CCCCCC(=C)C + [H]; 133.0